## Enthalpies of homolysis, computed (isolated molecules, 298.15 K, some bonds left out, ±0.5 kcal/mol)

### CC#CCOC(C)=O

bond: radicals formed | enthalpy of homolysis (kcal/mol)
C-O: [CH2]C#CC + CC([O])=O | 74.5
C-H: CC#C[CH]OC(C)=O + hydrogen atom, [H] | 87.2
C-H: [CH2]C#CCOC(C)=O + hydrogen atom, [H] | 91.3
C-C: CC#CCO[C]=O + methyl radical, [CH3] | 94.3
C-H: [CH2]C(=O)OCC#CC + hydrogen atom, [H] | 98.5
C-O: CC#CC[O] + acetyl radical, C[C]=O | 99.8
C-C: [C]#CC + [CH2]OC(C)=O | 121.0
C-C: methyl radical, [CH3] + [C]#CCOC(C)=O | 126.5

### O=C(O)c1ccc(C(=O)OO)o1

O-O: [O]C(=O)c1ccc(C(=O)O)o1 + hydroxyl radical, [OH] | 45.9
C-O: O=[C]c1ccc(C(=O)O)o1 + [O]O | 80.8
O-H: [O]OC(=O)c1ccc(C(=O)O)o1 + hydrogen atom, [H] | 97.1
C-O: O=[C]c1ccc(C(=O)OO)o1 + hydroxyl radical, [OH] | 109.5
C-C: O=[C]O + O=C(OO)c1cc[c]o1 | 111.4
O-H: [O]C(=O)c1ccc(C(=O)OO)o1 + hydrogen atom, [H] | 111.6
C-H: O=C(OO)c1[c]cc(C(=O)O)o1 + hydrogen atom, [H] | 121.7
C-H: O=C(O)c1[c]cc(C(=O)OO)o1 + hydrogen atom, [H] | 121.8

### CC(=S)OCCN

C-O: CC([O])=S + [CH2]CN | 65.6
C-C: [CH2]OC(C)=S + [CH2]N | 83.0
C-N: [CH2]COC(C)=S + amino radical, [NH2] | 86.9
C-C: methyl radical, [CH3] + NCCO[C]=S | 90.0
C-H: [CH2]C(=S)OCCN + hydrogen atom, [H] | 91.5
C-H: CC(=S)OC[CH]N + hydrogen atom, [H] | 91.5
C-O: C[C]=S + NCC[O] | 95.4
C-H: CC(=S)O[CH]CN + hydrogen atom, [H] | 98.3
N-H: CC(=S)OCC[NH] + hydrogen atom, [H] | 101.0

### CC(=O)c1cncnc1

C-C: methyl radical, [CH3] + O=[C]c1cncnc1 | 85.9
C-H: [CH2]C(=O)c1cncnc1 + hydrogen atom, [H] | 96.6
C-C: acetyl radical, C[C]=O + [c]1cncnc1 | 97.7
C-H: CC(=O)c1[c]ncnc1 + hydrogen atom, [H] | 105.6
C-H: CC(=O)c1cn[c]nc1 + hydrogen atom, [H] | 109.3